Bond strengths (calculated, gas phase, 298.15 K, ±0.5 kcal/mol)

C#CCCC(=N)C(C)C:

bond,radicals formed,bond dissociation enthalpy (kcal/mol)
C-H,[C]#CCCC(=N)C(C)C + [H] (hydrogen atom),133.0
C-C,[C]#C + [CH2]CC(=N)C(C)C,125.6
C-H,C#CCCC(=N)C([CH2])C + [H] (hydrogen atom),101.2
N-H,C#CCCC(=[N])C(C)C + [H] (hydrogen atom),90.4
C-H,C#CC[CH]C(=N)C(C)C + [H] (hydrogen atom),90.3
C-H,C#C[CH]CC(=N)C(C)C + [H] (hydrogen atom),89.7
C-C,C#CC[CH2] + CC(C)[C]=N,88.5
C-H,C#CCCC(=N)[C](C)C + [H] (hydrogen atom),87.9
C-C,C#CCC[C]=N + C[CH]C (isopropyl radical),85.6
C-C,C#CCCC(=N)[CH]C + [CH3] (methyl radical),78.4
C-C,C#C[CH2] + [CH2]C(=N)C(C)C,69.5

FC(F)COCC1CO1:

bond,radicals formed,bond dissociation enthalpy (kcal/mol)
C-F,[F] (fluorine atom) + F[CH]COCC1CO1,120.7
C-H,FC(F)COCC1[CH]O1 + [H] (hydrogen atom),103.8
C-H,FC(F)COC[C]1CO1 + [H] (hydrogen atom),103.2
C-H,F[C](F)COCC1CO1 + [H] (hydrogen atom),102.4
C-H,FC(F)[CH]OCC1CO1 + [H] (hydrogen atom),96.4
C-H,FC(F)CO[CH]C1CO1 + [H] (hydrogen atom),96.0
C-C,[CH2]OCC(F)F + [CH]1CO1,93.4
C-C,F[CH]F + [CH2]OCC1CO1,90.9
C-O,[CH2]C(F)F + [O]CC1CO1,86.6
C-O,[O]CC(F)F + [CH2]C1CO1,83.7

O=Cc1ncnc(S)n1:

bond,radicals formed,bond dissociation enthalpy (kcal/mol)
C-H,O=Cc1n[c]nc(S)n1 + [H] (hydrogen atom),108.8
C-H,O=[C]c1ncnc(S)n1 + [H] (hydrogen atom),90.9
S-H,O=Cc1ncnc([S])n1 + [H] (hydrogen atom),90.3
C-C,[CH]=O (formyl radical) + Sc1n[c]ncn1,89.5
C-S,O=Cc1n[c]ncn1 + [SH] (sulfanyl radical),88.3

NCC=CP:

bond,radicals formed,bond dissociation enthalpy (kcal/mol)
C-H,NC[C]=CP + [H] (hydrogen atom),107.1
C-H,NCC=[C]P + [H] (hydrogen atom),103.0
N-H,[NH]CC=CP + [H] (hydrogen atom),100.2
C-C,[CH2]N + [CH]=CP,91.9
C-P,[CH]=CCN + [PH2],81.8
C-H,N[CH]C=CP + [H] (hydrogen atom),76.0
P-H,NCC=C[PH] + [H] (hydrogen atom),75.8
C-N,[NH2] (amino radical) + [CH2]C=CP,69.6

NCC(O)Cl:

bond,radicals formed,bond dissociation enthalpy (kcal/mol)
O-H,NCC([O])Cl + [H] (hydrogen atom),106.0
N-H,[NH]CC(O)Cl + [H] (hydrogen atom),102.5
C-O,NC[CH]Cl + [OH] (hydroxyl radical),99.6
C-H,NC[C](O)Cl + [H] (hydrogen atom),96.9
C-H,N[CH]C(O)Cl + [H] (hydrogen atom),94.0
C-N,[NH2] (amino radical) + [CH2]C(O)Cl,89.7
C-C,[CH2]N + O[CH]Cl,84.7
C-Cl,NC[CH]O + [Cl] (chlorine atom),84.5

C#CCCCOC(C)=O:

bond,radicals formed,bond dissociation enthalpy (kcal/mol)
C-H,[C]#CCCCOC(C)=O + [H] (hydrogen atom),133.3
C-C,[C]#C + [CH2]CCOC(C)=O,125.7
C-H,C#CC[CH]COC(C)=O + [H] (hydrogen atom),100.9
C-O,C#CCCC[O] + C[C]=O (acetyl radical),99.8
C-H,C#CCC[CH]OC(C)=O + [H] (hydrogen atom),98.5
C-H,C#CCCCOC([CH2])=O + [H] (hydrogen atom),98.5
C-C,C#CCCCO[C]=O + [CH3] (methyl radical),94.0
C-C,C#CC[CH2] + [CH2]OC(C)=O,90.7
C-H,C#C[CH]CCOC(C)=O + [H] (hydrogen atom),89.8
C-O,C#CCC[CH2] + CC([O])=O,89.6
C-C,C#C[CH2] + [CH2]COC(C)=O,80.0